## Reaction thermochemistry (computed, isolated molecules, 298.15 K, ±0.04 eV)

reaction                                                                                                                      reaction enthalpy (eV)  Gibbs energy of reaction (eV)
C=CCC=Cc1cccc(C(C)=O)c1 + methylamine (CN) = C=CCC=Cc1cccc(C(C)=NC)c1 + water (O)                                             0.015                   0.067
COc1ccc(C=O)nc1 + methane (C) = formaldehyde (C=O) + COc1ccc(C)nc1                                                            0.541                   0.454
O=C1NC(=O)C(c2ccc([N+](=O)[O-])cc2)C1F + chlorine (ClCl) = O=C1NC(=O)C(c2ccc([N+](=O)[O-])cc2Cl)C1F + hydrogen chloride (Cl)  -1.245                  -1.197
CC(C)(C)c1ccccc1-c1ccccc1 + chlorine (ClCl) = CC(C)(C)c1ccccc1-c1ccccc1Cl + hydrogen chloride (Cl)                            -1.287                  -1.251